Relaxed molecules: calculated positions (Å); atoms in the order of the SMILES, hydrogens last

# C=C(O)CO/C=C/Cc1ccccc1

28
C=C(O)CO/C=C/Cc1ccccc1
C -3.056 0.374 -4.027
C -3.052 0.981 -2.843
O -4.079 1.787 -2.454
C -1.906 0.921 -1.885
O -2.458 0.783 -0.583
C -1.572 0.814 0.450
C -0.244 0.911 0.379
C 0.611 0.928 1.611
C 1.596 -0.217 1.658
C 2.960 0.018 1.807
C 3.863 -1.040 1.863
C 3.409 -2.350 1.773
C 2.047 -2.595 1.621
C 1.150 -1.536 1.561
H -2.220 -0.242 -4.317
H -3.881 0.501 -4.711
H -4.020 1.882 -1.498
H -1.328 1.850 -1.927
H -1.250 0.081 -2.119
H -2.093 0.746 1.396
H 0.265 0.959 -0.575
H 1.166 1.867 1.665
H -0.032 0.893 2.494
H 3.320 1.036 1.880
H 4.919 -0.841 1.979
H 4.108 -3.173 1.819
H 1.684 -3.611 1.549
H 0.093 -1.729 1.432

# COC[C@@H]1C[C@@H]1/C=C/c1cccs1

27
COC[C@@H]1C[C@@H]1/C=C/c1cccs1
C -2.830 -0.940 -1.435
O -2.359 0.380 -1.294
C -1.158 0.574 -2.012
C -0.658 1.957 -1.751
C 0.826 2.197 -1.729
C 0.050 2.245 -0.444
C 0.158 1.190 0.585
C 1.171 0.323 0.703
C 1.248 -0.754 1.675
C 2.313 -1.596 1.884
C 2.080 -2.551 2.910
C 0.839 -2.424 3.463
S -0.051 -1.148 2.741
H -3.744 -1.024 -0.856
H -3.044 -1.176 -2.483
H -2.096 -1.659 -1.057
H -0.411 -0.162 -1.692
H -1.336 0.425 -3.085
H -1.283 2.751 -2.134
H 1.460 1.340 -1.903
H 1.203 3.125 -2.130
H -0.144 3.235 -0.051
H -0.682 1.119 1.270
H 2.023 0.398 0.036
H 3.229 -1.522 1.318
H 2.796 -3.295 3.221
H 0.399 -3.009 4.252

# C=C(CN)CO/C=C/Cc1ccccc1

32
C=C(CN)CO/C=C/Cc1ccccc1
C -0.175 -2.486 1.600
C 0.535 -1.436 2.015
C -0.075 -0.305 2.798
N 0.542 -0.035 4.095
C 2.020 -1.359 1.765
O 2.476 -0.031 1.536
C 2.126 0.539 0.352
C 1.428 -0.001 -0.650
C 1.122 0.767 -1.900
C -0.362 0.905 -2.162
C -1.237 1.263 -1.136
C -2.597 1.411 -1.381
C -3.104 1.199 -2.660
C -2.241 0.838 -3.688
C -0.881 0.693 -3.436
H -1.227 -2.576 1.833
H 0.275 -3.280 1.017
H -1.134 -0.512 2.949
H -0.009 0.612 2.211
H 0.579 -0.882 4.649
H 1.493 0.284 3.967
H 2.308 -2.008 0.934
H 2.565 -1.677 2.652
H 2.506 1.551 0.298
H 1.029 -1.003 -0.576
H 1.573 1.760 -1.833
H 1.578 0.276 -2.762
H -0.849 1.419 -0.138
H -3.262 1.690 -0.576
H -4.162 1.308 -2.850
H -2.626 0.667 -4.683
H -0.212 0.409 -4.241